Computed conformers (gas phase, atoms numbered as in the SMILES, hydrogens last, machine-learned potential, ±0.4 kJ/mol)

CP(C)(=O)[C@H]1C[C@@H](c2ccccc2)CO1:

{"conformer": "1", "shape": "C1-P2-C5-C6 -172°; C6-C7-C8-C9 -124°", "relative_energy_kj_per_mol": 0.00}
{"conformer": "2", "shape": "C1-P2-C5-C6 -67°; C6-C7-C8-C9 -123°", "relative_energy_kj_per_mol": 5.04}
{"conformer": "3", "shape": "C1-P2-C5-C6 -68°; C6-C7-C8-C9 -14°", "relative_energy_kj_per_mol": 8.19}
{"conformer": "4", "shape": "C1-P2-C5-C6 -172°; C6-C7-C8-C9 -179°", "relative_energy_kj_per_mol": 11.37}

CC#C[C@H]1C=CCC[C@@H]1C(=O)OC:

{"conformer": "1", "shape": "C8-C9-C10-O11 -80°; C9-C10-O12-C13 -178°", "relative_energy_kj_per_mol": 0.00}
{"conformer": "2", "shape": "C8-C9-C10-O11 -73°; C9-C10-O12-C13 -178°", "relative_energy_kj_per_mol": 0.03}
{"conformer": "3", "shape": "C8-C9-C10-O11 -130°; C9-C10-O12-C13 178°", "relative_energy_kj_per_mol": 2.67}
{"conformer": "4", "shape": "C8-C9-C10-O11 105°; C9-C10-O12-C13 179°", "relative_energy_kj_per_mol": 2.69}

Nc1ccc(/C=C/B(O)O)cc1:

{"conformer": "1", "shape": "H13-N1-C2-C3 27°; C4-C5-C6-C7 -1°; C6-C7-B8-O9 180°; C7-B8-O9-H19 0°; C7-B8-O10-H20 180°", "relative_energy_kj_per_mol": 0.00}
{"conformer": "2", "shape": "H13-N1-C2-C3 27°; C4-C5-C6-C7 -1°; C6-C7-B8-O9 180°; C7-B8-O9-H19 -180°; C7-B8-O10-H20 0°", "relative_energy_kj_per_mol": 1.49}
{"conformer": "3", "shape": "H13-N1-C2-C3 26°; C4-C5-C6-C7 -1°; C6-C7-B8-O9 -179°; C7-B8-O9-H19 0°; C7-B8-O10-H20 0°", "relative_energy_kj_per_mol": 10.58}

Nc1ccc(/C=C\B(O)O)cc1:

{"conformer": "1", "shape": "H13-N1-C2-C3 157°; C4-C5-C6-C7 -46°; C6-C7-B8-O9 170°; C7-B8-O9-H19 177°; C7-B8-O10-H20 5°", "relative_energy_kj_per_mol": 0.00}
{"conformer": "2", "shape": "H13-N1-C2-C3 27°; C4-C5-C6-C7 -40°; C6-C7-B8-O9 -22°; C7-B8-O9-H19 4°; C7-B8-O10-H20 -3°", "relative_energy_kj_per_mol": 8.63}
{"conformer": "3", "shape": "H13-N1-C2-C3 -158°; C4-C5-C6-C7 -143°; C6-C7-B8-O9 24°; C7-B8-O9-H19 -4°; C7-B8-O10-H20 3°", "relative_energy_kj_per_mol": 8.76}
{"conformer": "4", "shape": "H13-N1-C2-C3 -26°; C4-C5-C6-C7 -28°; C6-C7-B8-O9 -29°; C7-B8-O9-H19 -177°; C7-B8-O10-H20 -4°", "relative_energy_kj_per_mol": 11.68}

C=CO[C@H](/C=C\CF)Cc1ccccc1:

{"conformer": "1", "shape": "C1-C2-O3-C4 1°; C2-O3-C4-C5 -74°; O3-C4-C5-C6 150°; C5-C6-C7-F8 -136°; O3-C4-C9-C10 -171°", "relative_energy_kj_per_mol": 0.00}
{"conformer": "2", "shape": "C1-C2-O3-C4 1°; C2-O3-C4-C5 -158°; O3-C4-C5-C6 147°; C5-C6-C7-F8 -139°; O3-C4-C9-C10 -171°", "relative_energy_kj_per_mol": 3.31}
{"conformer": "3", "shape": "C1-C2-O3-C4 -160°; C2-O3-C4-C5 -162°; O3-C4-C5-C6 147°; C5-C6-C7-F8 -140°; O3-C4-C9-C10 -172°", "relative_energy_kj_per_mol": 8.60}
{"conformer": "4", "shape": "C1-C2-O3-C4 4°; C2-O3-C4-C5 -75°; O3-C4-C5-C6 -30°; C5-C6-C7-F8 -159°; O3-C4-C9-C10 -175°", "relative_energy_kj_per_mol": 8.92}
{"conformer": "5", "shape": "C1-C2-O3-C4 2°; C2-O3-C4-C5 -76°; O3-C4-C5-C6 152°; C5-C6-C7-F8 22°; O3-C4-C9-C10 -68°", "relative_energy_kj_per_mol": 9.49}

C=CC(=O)OCc1ccc(C(F)(F)F)cc1:

{"conformer": "1", "shape": "C1-C2-C3-O4 0°; C2-C3-O5-C6 -178°; C3-O5-C6-C7 84°; O5-C6-C7-C8 -98°; C9-C10-C11-F12 -83°", "relative_energy_kj_per_mol": 0.00}
{"conformer": "2", "shape": "C1-C2-C3-O4 0°; C2-C3-O5-C6 179°; C3-O5-C6-C7 -86°; O5-C6-C7-C8 -84°; C9-C10-C11-F12 -113°", "relative_energy_kj_per_mol": 0.08}
{"conformer": "3", "shape": "C1-C2-C3-O4 178°; C2-C3-O5-C6 178°; C3-O5-C6-C7 -83°; O5-C6-C7-C8 -79°; C9-C10-C11-F12 74°", "relative_energy_kj_per_mol": 2.22}
{"conformer": "4", "shape": "C1-C2-C3-O4 -1°; C2-C3-O5-C6 -179°; C3-O5-C6-C7 177°; O5-C6-C7-C8 -38°; C9-C10-C11-F12 37°", "relative_energy_kj_per_mol": 3.17}
{"conformer": "5", "shape": "C1-C2-C3-O4 0°; C2-C3-O5-C6 -180°; C3-O5-C6-C7 180°; O5-C6-C7-C8 -90°; C9-C10-C11-F12 -88°", "relative_energy_kj_per_mol": 3.25}